Vibrations (calculated, gas phase, harmonic)

C1CN[C@@H]2CSCC[C@H]2C1, C8H15NS

Frequencies (harmonic, cm-1): 107, 132, 218, 267, 283, 325, 340, 354, 404, 448, 494, 518, 578, 692, 760, 780, 812, 839, 877, 881, 917, 933, 977, 1008, 1021, 1055, 1084, 1091, 1122, 1138, 1160, 1166, 1182, 1225, 1234, 1260, 1267, 1309, 1315, 1321, 1343, 1365, 1371, 1384, 1388, 1397, 1398, 1468, 1474, 1480, 1484, 1490, 1499, 1502, 2969, 3009, 3013, 3017, 3019, 3025, 3029, 3035, 3063, 3068, 3074, 3091, 3106, 3111, 3481
Zero-point energy: 141.6 kcal/mol
Entropy at 298.15 K (vibrations below 60 cm^-1 counted as 60): 386.9 J/(mol K)
Rotational constants (GHz): 2.287, 0.816, 0.639

O/C(=C/S)Cc1ccncc1, C8H9NOS

Frequencies (harmonic, cm-1): 20, 45, 91, 183, 205, 208, 242, 336, 385, 422, 433, 459, 493, 511, 655, 678, 750, 786, 797, 839, 874, 888, 939, 945, 970, 983, 1004, 1009, 1093, 1104, 1155, 1222, 1234, 1242, 1245, 1280, 1330, 1372, 1412, 1446, 1480, 1531, 1612, 1647, 1689, 2675, 3065, 3136, 3152, 3170, 3173, 3190, 3198, 3815
Zero-point energy: 96.9 kcal/mol
Entropy at 298.15 K (vibrations below 60 cm^-1 counted as 60): 426.5 J/(mol K)
Rotational constants (GHz): 1.678, 0.602, 0.479